## Geometry (calculated, gas phase, Å, at the energy minimum)

### Cc1ccc2c(O)c[nH]c2c1, C9H9NO

Rotational constants (GHz): 2.643, 0.812, 0.623

20
Cc1ccc2c(O)c[nH]c2c1
C -0.063 1.302 0.431
H -0.809 -3.312 -1.339
H -0.411 2.300 0.667
C 2.215 1.913 1.294
H 1.213 -2.299 -0.416
H 2.713 -0.636 0.585
C -0.920 0.357 -0.141
H 1.727 2.859 1.523
C -1.611 -1.621 -1.024
O -1.665 -2.905 -1.481
C 1.246 0.935 0.689
C 0.843 -1.307 -0.188
H 2.642 1.520 2.217
C -2.659 -0.748 -1.043
H -3.664 -0.886 -1.397
C -0.485 -0.947 -0.456
N -2.235 0.457 -0.500
H -2.803 1.276 -0.407
H 3.041 2.115 0.612
C 1.686 -0.371 0.376

### Cc1ccc2c([N+](=O)[O-])c[nH]c2c1, C9H8N2O2

Rotational constants (GHz): 1.985, 0.528, 0.418

21
Cc1ccc2c([N+](=O)[O-])c[nH]c2c1
C -0.783 0.511 -0.013
C -1.705 0.712 -2.051
C 1.440 -0.765 0.946
H 0.230 0.583 3.856
N -1.827 1.052 -0.739
O 0.897 -1.255 -3.417
C 0.972 0.019 3.293
H -1.156 1.161 2.018
H -2.571 1.608 -0.360
H 2.314 -1.263 1.346
C -0.577 -0.053 -2.186
C -0.511 0.603 1.353
O -0.799 -0.348 -4.431
C 0.614 -0.042 1.835
C 0.038 -0.205 -0.902
C 1.174 -0.857 -0.405
H 1.941 0.497 3.435
H -2.408 1.024 -2.801
H 1.034 -0.981 3.721
N -0.132 -0.587 -3.429
H 1.816 -1.413 -1.070

### Clc1c[nH]c2cc(Br)ccc12, C8H5BrClN

Rotational constants (GHz): 2.279, 0.291, 0.258

16
Clc1c[nH]c2cc(Br)ccc12
C 1.681 0.016 1.148
C -1.545 -0.502 -0.383
C 0.728 0.283 0.117
Br -3.022 0.368 -2.628
C -0.403 -0.504 0.419
H -0.440 1.736 -2.703
C -1.511 0.317 -1.493
C 1.131 -0.884 2.013
H -0.757 -1.843 2.021
Cl 3.241 0.710 1.266
C -0.402 1.116 -1.821
N -0.135 -1.200 1.571
H 1.544 -1.321 2.905
H 1.581 1.710 -1.258
C 0.722 1.101 -1.017
H -2.412 -1.104 -0.157